Calculated proton affinities (gas phase, 298.15 K, machine-learned potential, ±2 kJ/mol)

CC(=O)Oc1coc(O)n1:

ion formed	atom	proton affinity (kJ/mol)
CC(=O)Oc1coc(O)[nH+]1	N	886.0
CC(=[OH+])Oc1coc(O)n1	O	846.8
CC(=O)Oc1coc([OH2+])n1	O	655.2

O=C1NCC1c1ccc(Cl)cc1:

ion formed	atom	proton affinity (kJ/mol)
[OH+]=C1NCC1c1ccc(Cl)cc1	O	867.5

CC(C)c1ccnc(N(C)C)n1:

ion formed	atom	proton affinity (kJ/mol)
CC(C)c1ccnc(N(C)C)[nH+]1	N	966.5
CC(C)c1cc[nH+]c(N(C)C)n1	N	965.6
CC(C)c1ccnc([NH+](C)C)n1	N	931.0

CC(=O)c1ccc(CC#N)cc1:

ion formed	atom	proton affinity (kJ/mol)
CC(=[OH+])c1ccc(CC#N)cc1	O	839.0
CC(=O)c1ccc(CC#[NH+])cc1	N	791.7

CCc1cccc(S(=O)(=O)NCC(=O)OC)c1:

ion formed	atom	proton affinity (kJ/mol)
CCc1cccc(S(=O)(=O)NCC(=[OH+])OC)c1	O	873.7
CCc1cccc(S(=O)(=[OH+])NCC(=O)OC)c1	O	872.7